**Reaction thermochemistry (calculated, gas phase, 298.15 K, machine-learned potential, ±0.6 kcal/mol)**

{"reaction": "FC1C=CCC=C1 + hydrogen ([H][H]) -> FC1C=CCCC1", "type": "hydrogenation of the C=C bond", "heat_of_reaction_kcal_per_mol": -27.7}
{"reaction": "FC1C=CCC=C1 + hydrogen chloride (Cl) -> FC1C=CCC(Cl)C1", "type": "addition of hydrogen chloride to the C=C bond", "heat_of_reaction_kcal_per_mol": -14.8}
{"reaction": "FC1C=CCC=C1 + bromine (BrBr) -> FC1C=CCC(Br)C1Br", "type": "addition of bromine to the C=C bond", "heat_of_reaction_kcal_per_mol": -26.7}
{"reaction": "FC1C=CCC=C1 + hydrogen chloride (Cl) -> FC1C=CCCC1Cl", "type": "addition of hydrogen chloride to the C=C bond", "heat_of_reaction_kcal_per_mol": -13.5}
{"reaction": "FC1C=CCC=C1 + chlorine (ClCl) -> FC1C=CC(Cl)C=C1 + hydrogen chloride (Cl)", "type": "chlorination of a saturated carbon", "heat_of_reaction_kcal_per_mol": -28.5}
{"reaction": "FC1C=CCC=C1 + chlorine (ClCl) -> FC1(Cl)C=CCC=C1 + hydrogen chloride (Cl)", "type": "chlorination of a saturated carbon", "heat_of_reaction_kcal_per_mol": -32.4}
{"reaction": "FC1C=CCC=C1 + water (O) -> OC1CCC=CC1F", "type": "addition of water to the C=C bond", "heat_of_reaction_kcal_per_mol": -10.3}
{"reaction": "FC1C=CCC=C1 + hydrogen bromide (Br) -> FC1C=CCCC1Br", "type": "addition of hydrogen bromide to the C=C bond", "heat_of_reaction_kcal_per_mol": -15.8}
{"reaction": "COC(=O)C(N)F + water (O) -> methanol (CO) + NC(F)C(=O)O", "type": "hydrolysis of the C(=O)-O bond", "heat_of_reaction_kcal_per_mol": 5.6}
{"reaction": "COC(=O)C(N)F + chlorine (ClCl) -> NC(F)C(=O)OCCl + hydrogen chloride (Cl)", "type": "chlorination of a saturated carbon", "heat_of_reaction_kcal_per_mol": -27.1}
{"reaction": "COC(=O)C(N)F + chlorine (ClCl) -> COC(=O)C(N)(F)Cl + hydrogen chloride (Cl)", "type": "chlorination of a saturated carbon", "heat_of_reaction_kcal_per_mol": -28.3}
{"reaction": "COC(=O)C(N)F + methane (C) -> methyl acetate (COC(C)=O) + NCF", "type": "exchange of groups with methane", "heat_of_reaction_kcal_per_mol": 0.6}
{"reaction": "COC(=O)C(N)F + methane (C) -> CC(N)F + methyl formate (COC=O)", "type": "exchange of groups with methane", "heat_of_reaction_kcal_per_mol": 2.5}
{"reaction": "CN=C(C[N+](=O)[O-])OC + methane (C) -> CN=C(C)OC + nitromethane (C[N+](=O)[O-])", "type": "exchange of groups with methane", "heat_of_reaction_kcal_per_mol": -1.1}
{"reaction": "CN=C(C[N+](=O)[O-])OC + methane (C) -> CC[N+](=O)[O-] + CN=COC", "type": "exchange of groups with methane", "heat_of_reaction_kcal_per_mol": 0.8}
{"reaction": "CN=C(C[N+](=O)[O-])OC + hydrogen ([H][H]) -> CNC(C[N+](=O)[O-])OC", "type": "hydrogenation of the C=N bond", "heat_of_reaction_kcal_per_mol": -17.1}
{"reaction": "CN=C(C[N+](=O)[O-])OC + chlorine (ClCl) -> COC(C[N+](=O)[O-])=NCCl + hydrogen chloride (Cl)", "type": "chlorination of a saturated carbon", "heat_of_reaction_kcal_per_mol": -29.7}
{"reaction": "CN=C(C[N+](=O)[O-])OC + 3 hydrogen ([H][H]) -> CN=C(CN)OC + 2 water (O)", "type": "reduction of the nitro group with hydrogen", "heat_of_reaction_kcal_per_mol": -106.2}
{"reaction": "Fc1ccc(F)[nH]1 + chlorine (ClCl) -> Fc1cc(Cl)c(F)[nH]1 + hydrogen chloride (Cl)", "type": "chlorination of the aromatic ring", "heat_of_reaction_kcal_per_mol": -24.5}
{"reaction": "Fc1ccc(F)[nH]1 + nitric acid (O[N+](=O)[O-]) -> O=[N+]([O-])c1cc(F)[nH]c1F + water (O)", "type": "nitration of the aromatic ring with nitric acid", "heat_of_reaction_kcal_per_mol": -25.9}